**Computed proton affinities (isolated molecules, 298.15 K, from a machine-learned potential, ±2 kJ/mol)**

C=CC(OCC=CP(C)C)C(=O)O:

ion formed	atom	proton affinity (kJ/mol)
C=CC(OCC=C[PH+](C)C)C(=O)O	P	973.5
C=CC(OCC=CP(C)C)C(O)=[OH+]	O	850.9
C=CC([OH+]CC=CP(C)C)C(=O)O	O	841.0

C=CC(OCC=CP(C)C)OC(F)(F)F:

ion formed	atom	proton affinity (kJ/mol)
C=CC(OCC=C[PH+](C)C)OC(F)(F)F	P	971.4

C=CC(OCC=CS(C)(=O)=O)C1CC1:

ion formed	atom	proton affinity (kJ/mol)
C=CC([OH+]CC=CS(C)(=O)=O)C1CC1	O	875.2
C=CC(OCC=CS(C)(=O)=[OH+])C1CC1	O	840.0

C=CC(OCC=CS(C)=O)c1ccc(OC)cc1:

ion formed	atom	proton affinity (kJ/mol)
C=CC(OCC=CS(C)=[OH+])c1ccc(OC)cc1	O	948.6